Bonds broken and formed (calculated, isolated molecules, 298.15 K, bond dissociation enthalpies in kcal/mol, from a machine-learned potential, ±0.5 kcal/mol)

CCc1cscc1Cl + hydrogen chloride, Cl → chloromethane, CCl + Cc1cscc1Cl: ΔH 7.2 kcal/mol
  broken: C-C in CCc1cscc1Cl 78.4, Cl-H in hydrogen chloride, Cl 103.0
  formed: C-Cl in chloromethane, CCl 83.6, C-H in Cc1cscc1Cl 90.6

CN(C)c1cscc1F + chloromethane, CCl → methane, C + CN(C)c1csc(Cl)c1F: ΔH 0.1 kcal/mol
  broken: H-C in CN(C)c1cscc1F 119.6, C-Cl in chloromethane, CCl 83.6
  formed: H-C in methane, C 104.7, C-Cl in CN(C)c1csc(Cl)c1F 98.4

CN(C)c1cscc1N + methane, C → Cc1cscc1N(C)C + ammonia, N: ΔH -2.5 kcal/mol
  broken: C-N in CN(C)c1cscc1N 104.5, C-H in methane, C 104.7
  formed: C-C in Cc1cscc1N(C)C 104.5, N-H in ammonia, N 107.2